Relaxed molecules: calculated positions (Å); atoms in the order of the SMILES, hydrogens last

## CSC(=O)C(=O)S

Double bonds: C3=O4, C5=O6

Angles: C1–S2–C3 97°, S2–C3–O4 126°, S2–C3–C5 111°, O4–C3–C5 123°, C3–C5–O6 120°, C3–C5–S7 116°, O6–C5–S7 124°

atom	x (Å)	y (Å)	z (Å)
C1	2.042	-0.685	0.332
S2	0.353	-1.226	0.640
C3	-0.448	0.149	-0.078
O4	0.101	1.096	-0.588
C5	-1.984	0.016	0.014
O6	-2.479	-0.956	0.521
S7	-2.905	1.351	-0.655
H8	2.209	-0.579	-0.736
H9	2.226	0.262	0.828
H10	2.689	-1.456	0.738
H11	-1.806	2.030	-1.019

## N#C[C@](N)(CCCl)c1ccc(N)cc1

Triple bond: N1#C2
Aromatic bonds: C8:C9, C8:C14, C9:C10, C10:C11, C11:C13, C13:C14

Angles: N1–C2–C3 178°, C2–C3–N4 111°, C2–C3–C5 108°, C2–C3–C8 110°, N4–C3–C5 107°, N4–C3–C8 109°, C5–C3–C8 111°, C3–C5–C6 113°, C5–C6–Cl7 110°, C3–C8–C9 119°, C3–C8–C14 123°, C9–C8–C14 119°, C8–C9–C10 121°, C9–C10–C11 121°, C10–C11–N12 121°, C10–C11–C13 119°, N12–C11–C13 121°, C11–C13–C14 121°, C8–C14–C13 121°

atom	x (Å)	y (Å)	z (Å)
N1	-0.602	1.791	3.087
C2	-0.702	1.552	1.959
C3	-0.870	1.289	0.508
N4	-0.857	2.534	-0.259
C5	-2.253	0.642	0.297
C6	-2.405	-0.682	1.016
Cl7	-4.033	-1.350	0.718
C8	0.242	0.380	0.009
C9	0.375	0.179	-1.366
C10	1.336	-0.683	-1.868
C11	2.196	-1.371	-1.006
N12	3.121	-2.282	-1.507
C13	2.065	-1.168	0.368
C14	1.100	-0.302	0.866
H15	0.038	2.997	-0.151
H16	-1.571	3.164	0.084
H17	-2.378	0.502	-0.776
H18	-3.025	1.333	0.638
H19	-2.301	-0.574	2.092
H20	-1.691	-1.416	0.656
H21	-0.273	0.714	-2.046
H22	1.423	-0.829	-2.937
H23	3.912	-2.453	-0.909
H24	3.404	-2.116	-2.458
H25	2.723	-1.690	1.051
H26	1.026	-0.158	1.936